## Proton affinities (calculated, gas phase, 298.15 K, ±0.5 kcal/mol)

### CNC(=O)C(N)c1ccccc1

{"ion_formed": "CNC(=O)C([NH3+])c1ccccc1", "atom": "N", "proton_affinity_kcal_per_mol": 227.2}
{"ion_formed": "CNC(=[OH+])C(N)c1ccccc1", "atom": "O", "proton_affinity_kcal_per_mol": 225.3}

### CNC(=O)C(N)c1cccs1

{"ion_formed": "CNC(=O)C([NH3+])c1cccs1", "atom": "N", "proton_affinity_kcal_per_mol": 225.0}
{"ion_formed": "CNC(=[OH+])C(N)c1cccs1", "atom": "O", "proton_affinity_kcal_per_mol": 223.3}